Calculated conformers of OB(O)/N=C/C=C\CCl (gas phase, atoms numbered as in the SMILES, hydrogens last, ±0.004 eV)

{"conformer": "1", "shape": "H10-O1-B2-O3 1°; O1-B2-O3-H11 -178°; O1-B2-N4-C5 -37°; N4-C5-C6-C7 -179°; C6-C7-C8-Cl9 -118°", "energy_above_the_lowest_ev": 0.000}
{"conformer": "2", "shape": "H10-O1-B2-O3 178°; O1-B2-O3-H11 0°; O1-B2-N4-C5 -151°; N4-C5-C6-C7 177°; C6-C7-C8-Cl9 118°", "energy_above_the_lowest_ev": 0.000}
{"conformer": "3", "shape": "H10-O1-B2-O3 1°; O1-B2-O3-H11 -3°; O1-B2-N4-C5 -102°; N4-C5-C6-C7 -17°; C6-C7-C8-Cl9 -156°", "energy_above_the_lowest_ev": 0.204}
{"conformer": "4", "shape": "H10-O1-B2-O3 -1°; O1-B2-O3-H11 3°; O1-B2-N4-C5 105°; N4-C5-C6-C7 21°; C6-C7-C8-Cl9 146°", "energy_above_the_lowest_ev": 0.205}